Isomers, computed (isolated molecules, 298.15 K)

C11H17N3OS (±0.3 kcal/mol)

isomer	relative enthalpy (kcal/mol)
OCC[C@H]1CCC[C@H](/N=C\c2nncs2)C1	6.7
OCC[C@H]1CCC[C@@H](/N=C\c2nncs2)C1	5.7
OCC[C@H]1CCC[C@H](/N=C/c2nncs2)C1	1.2
OCC[C@H]1CCC[C@@H](/N=C/c2nncs2)C1	0.0

C13H16N2O2 (±0.3 kcal/mol)

isomer	relative enthalpy (kcal/mol)
CC(=O)N[C@H]1CC[C@H]1CC(=O)c1cccnc1	2.3
CC(=O)N[C@H]1CC[C@@H]1CC(=O)c1cccnc1	0.0

C16H28N4O3 (±0.3 kcal/mol)

isomer	relative enthalpy (kcal/mol)
C#CON(C)[C@H]1O[C@H]2NCC[C@H](N(C)[C@@H]3C[N@]3C)[C@@H]2[C@@H]1OCC	10.3
C#CON(C)[C@H]1O[C@H]2NCC[C@H](N(C)[C@H]3C[N@]3C)[C@@H]2[C@@H]1OCC	6.3
C#CON(C)[C@H]1O[C@H]2NCC[C@H](N(C)[C@H]3C[N@]3C)[C@H]2[C@H]1OCC	5.8
C#CON(C)[C@H]1O[C@H]2NCC[C@@H](N(C)[C@H]3C[N@@]3C)[C@H]2[C@@H]1OCC	0.0

C10H12S (±0.5 kcal/mol)

isomer	relative enthalpy (kcal/mol)
C#CCc1ccc(C(C)C)s1	31.6
C=CCc1ccc(C2CC2)s1	27.4
C=CCc1ccc(CC=C)s1	21.8
C=Cc1ccc(C2CCC2)s1	21.3
CSc1ccc(C2CC2)cc1	10.5
C=C(C)c1ccc(C(=C)C)s1	9.0
Sc1ccc(C2CCC2)cc1	6.9
C=C(C)c1cccc(SC)c1	0.0

C14H12N6 (±0.9 kcal/mol)

isomer	relative enthalpy (kcal/mol)
C=Cc1c(/N=N/c2nnn[nH]2)ccc2c(C)cccc12	50.8
NCc1ncc2nccnc2c1/N=N/c1ccccc1	24.3
c1cc(/N=N/c2cncc3[nH]cnc23)c2c(n1)CCC2	12.7
N#Cc1c(NCCn2ncnn2)ccc2ccccc12	10.5
c1cc(CNc2cnn[nH]2)c2[nH]c3ccncc3c2c1	0.0

C8H9NO3 (±0.2 kcal/mol)

isomer	relative enthalpy (kcal/mol)
C=CO[C@H](/C=C\C(=O)O)CC#N	1.3
C=CO[C@H](/C=C/C(=O)O)CC#N	0.0

C13H16O (±0.2 kcal/mol)

isomer	relative enthalpy (kcal/mol)
CC#C[C@@H]1CC[C@H](c2ccco2)CC1	0.2
CC#C[C@@H]1CC[C@@H](c2ccco2)CC1	0.0

C12H15NO3 (±0.3 kcal/mol)

isomer	relative enthalpy (kcal/mol)
COc1ccc(C/C(CC(C)=O)=N\O)cc1	0.4
COc1ccc(C/C(CC(C)=O)=N/O)cc1	0.0